Calculated conformers (isolated molecules, atoms numbered as in the SMILES, hydrogens last, from a machine-learned potential, ±0.004 eV)

CC(=O)C[C@H]1CC[C@@H]1P(C)C

conformer	shape	relative energy (eV)
1	C1-C2-C4-C5 178°; C2-C4-C5-C6 -173°; C7-C8-P9-C10 180°	0.000
2	C1-C2-C4-C5 -57°; C2-C4-C5-C6 -172°; C7-C8-P9-C10 159°	0.009
3	C1-C2-C4-C5 -179°; C2-C4-C5-C6 72°; C7-C8-P9-C10 57°	0.011
4	C1-C2-C4-C5 -179°; C2-C4-C5-C6 69°; C7-C8-P9-C10 74°	0.015
5	C1-C2-C4-C5 122°; C2-C4-C5-C6 180°; C7-C8-P9-C10 -56°	0.020

NN1CC[C@H](C(=O)O)CC1=O

conformer	shape	relative energy (eV)
1	H12-N1-N2-C3 -140°; C4-C5-C6-O7 -102°; C5-C6-O8-H19 -178°	0.000
2	H12-N1-N2-C3 -128°; C4-C5-C6-O7 -106°; C5-C6-O8-H19 -178°	0.009
3	H12-N1-N2-C3 138°; C4-C5-C6-O7 12°; C5-C6-O8-H19 -178°	0.033
4	H12-N1-N2-C3 -121°; C4-C5-C6-O7 73°; C5-C6-O8-H19 178°	0.044
5	H12-N1-N2-C3 114°; C4-C5-C6-O7 -6°; C5-C6-O8-H19 178°	0.153

CC(=O)CC(=O)CCC(=O)Cc1ccccc1

conformer	shape	relative energy (eV)
1	C1-C2-C4-C5 -89°; C2-C4-C5-O6 83°; C4-C5-C7-C8 176°; C5-C7-C8-C9 65°; C7-C8-C9-O10 31°	0.000
2	C1-C2-C4-C5 -161°; C2-C4-C5-O6 114°; C4-C5-C7-C8 -25°; C5-C7-C8-C9 -60°; C7-C8-C9-O10 -7°	0.020
3	C1-C2-C4-C5 177°; C2-C4-C5-O6 -118°; C4-C5-C7-C8 139°; C5-C7-C8-C9 -62°; C7-C8-C9-O10 -2°	0.057
4	C1-C2-C4-C5 63°; C2-C4-C5-O6 9°; C4-C5-C7-C8 -153°; C5-C7-C8-C9 65°; C7-C8-C9-O10 5°	0.060
5	C1-C2-C4-C5 167°; C2-C4-C5-O6 -98°; C4-C5-C7-C8 178°; C5-C7-C8-C9 59°; C7-C8-C9-O10 -150°	0.078

O=C(CCO)c1cncc(C(F)F)n1

conformer	shape	relative energy (eV)
1	O1-C2-C3-C4 -3°; C2-C3-C4-O5 64°; C3-C4-O5-H19 -69°; O1-C2-C6-C7 -1°; C9-C10-C11-F12 65°; hydrogen bond O5-H···O1 2.20 Å	0.000
2	O1-C2-C3-C4 0°; C2-C3-C4-O5 -180°; C3-C4-O5-H19 -179°; O1-C2-C6-C7 0°; C9-C10-C11-F12 -59°	0.095
3	O1-C2-C3-C4 -1°; C2-C3-C4-O5 -180°; C3-C4-O5-H19 -180°; O1-C2-C6-C7 -1°; C9-C10-C11-F12 -77°	0.095
4	O1-C2-C3-C4 -108°; C2-C3-C4-O5 48°; C3-C4-O5-H19 56°; O1-C2-C6-C7 8°; C9-C10-C11-F12 32°	0.110
5	O1-C2-C3-C4 103°; C2-C3-C4-O5 88°; C3-C4-O5-H19 -39°; O1-C2-C6-C7 14°; C9-C10-C11-F12 60°; hydrogen bond O5-H···N14 1.93 Å	0.112

CC(=O)COc1cn[nH]c1

conformer	shape	relative energy (eV)
1	C1-C2-C4-O5 31°; C2-C4-O5-C6 71°; C4-O5-C6-C7 -179°	0.000
2	C1-C2-C4-O5 1°; C2-C4-O5-C6 -180°; C4-O5-C6-C7 180°	0.031
3	C1-C2-C4-O5 -25°; C2-C4-O5-C6 -74°; C4-O5-C6-C7 2°	0.033
4	C1-C2-C4-O5 -2°; C2-C4-O5-C6 179°; C4-O5-C6-C7 0°	0.053

O=C[C@H](/C=C\c1ccc(Cl)cc1)c1ccncc1

conformer	shape	relative energy (eV)
1	O1-C2-C3-C4 6°; C2-C3-C4-C5 142°; C4-C5-C6-C7 -141°; C2-C3-C13-C14 -86°	0.000
2	O1-C2-C3-C4 7°; C2-C3-C4-C5 139°; C4-C5-C6-C7 -140°; C2-C3-C13-C14 82°	0.002
3	O1-C2-C3-C4 -11°; C2-C3-C4-C5 105°; C4-C5-C6-C7 133°; C2-C3-C13-C14 -126°	0.025
4	O1-C2-C3-C4 4°; C2-C3-C4-C5 169°; C4-C5-C6-C7 113°; C2-C3-C13-C14 -123°	0.040